## Reaction energies, calculated (isolated molecules, 298.15 K, ±3 kJ/mol)

| reaction | type | reaction enthalpy (kJ/mol) | ΔG (kJ/mol) |
| --- | --- | --- | --- |
| COc1cccnc1CO + ClCl → COc1ccc(Cl)nc1CO + Cl | chlorination of the aromatic ring | -124.5 | -123.2 |
| c1cnc2occc2n1 + O[N+](=O)[O-] → O=[N+]([O-])c1cnc2occc2n1 + O | nitration of the aromatic ring with nitric acid | -110.2 | -104.9 |
| CC(C)c1cccc(OCC(=O)O)c1 + ClCl → CC(C)c1cccc(OC(Cl)C(=O)O)c1 + Cl | chlorination of a saturated carbon | -108.4 | -104.8 |
| C=CC(C#N)OC(=O)CS(C)(=O)=O + ClCl → C=CC(C#N)OC(=O)C(Cl)S(C)(=O)=O + Cl | chlorination of a saturated carbon | -88.8 | -85.7 |